Reaction enthalpies from bond strengths (computed, gas phase, 298.15 K, bond dissociation enthalpies in kJ/mol, ±2 kJ/mol)

O=C(CF)OCBr + CCl (chloromethane) -> CBr (bromomethane) + O=C(CF)OCCl
Broken: Br-C in O=C(CF)OCBr 282, C-Cl in CCl (chloromethane) 350
Formed: Br-C in CBr (bromomethane) 294, C-Cl in O=C(CF)OCCl 343
ΔH = 632 - 637 = -5 kJ/mol